**Enthalpies of homolysis (calculated, gas phase, 298.15 K, some bonds left out, ±1.9 kJ/mol)**

C1CC2NCSC2N1:

| bond | radicals formed | enthalpy of homolysis (kJ/mol) |
| --- | --- | --- |
| C-H | [CH]1CNC2SCNC12 + [H] | 414.5 |
| C-H | C1C[C]2NCSC2N1 + [H] | 402.2 |
| N-H | C1CC2[N]CSC2N1 + [H] | 394.4 |
| N-H | C1CC2NCSC2[N]1 + [H] | 390.3 |
| C-H | C1CC2NCS[C]2N1 + [H] | 379.8 |
| C-H | [CH]1NC2CCNC2S1 + [H] | 376.5 |
| C-H | [CH]1CC2NCSC2N1 + [H] | 375.6 |

CCOc1ccon1:

| bond | radicals formed | enthalpy of homolysis (kJ/mol) |
| --- | --- | --- |
| C-H | CCOc1[c]con1 + [H] | 511.8 |
| C-H | CCOc1c[c]on1 + [H] | 494.6 |
| C-O | CC[O] + [c]1ccon1 | 453.8 |
| C-H | [CH2]COc1ccon1 + [H] | 430.5 |
| C-H | C[CH]Oc1ccon1 + [H] | 410.6 |
| C-C | [CH3] + [CH2]Oc1ccon1 | 380.3 |
| C-O | [CH2]C + [O]c1ccon1 | 308.6 |

CCCCC(C)C(N)=O:

| bond | radicals formed | enthalpy of homolysis (kJ/mol) |
| --- | --- | --- |
| N-H | CCCCC(C)C([NH])=O + [H] | 468.9 |
| C-H | [CH2]C(CCCC)C(N)=O + [H] | 427.4 |
| C-H | [CH2]CCCC(C)C(N)=O + [H] | 424.3 |
| C-H | CCC[CH]C(C)C(N)=O + [H] | 416.3 |
| C-H | CC[CH]CC(C)C(N)=O + [H] | 414.7 |
| C-N | CCCCC(C)[C]=O + [NH2] | 413.5 |
| C-H | C[CH]CCC(C)C(N)=O + [H] | 413.4 |
| C-H | CCCC[C](C)C(N)=O + [H] | 384.2 |
| C-C | [CH2]CC + [CH2]C(C)C(N)=O | 376.8 |
| C-C | [CH3] + [CH2]CCC(C)C(N)=O | 376.0 |
| C-C | [CH2]C + [CH2]CC(C)C(N)=O | 372.2 |
| C-C | C[CH]CCCC + N[C]=O | 360.4 |
| C-C | CCCC[CH]C(N)=O + [CH3] | 349.8 |
| C-C | [CH2]CCC + C[CH]C(N)=O | 345.8 |

CC#CC(=O)C=CCO:

| bond | radicals formed | enthalpy of homolysis (kJ/mol) |
| --- | --- | --- |
| C-C | [CH3] + [C]#CC(=O)C=CCO | 525.8 |
| C-C | [C]#CC + O=[C]C=CCO | 486.9 |
| C-H | CC#CC(=O)[C]=CCO + [H] | 463.8 |
| C-H | CC#CC(=O)C=[C]CO + [H] | 450.1 |
| O-H | CC#CC(=O)C=CC[O] + [H] | 442.4 |
| C-C | [CH]=CC(=O)C#CC + [CH2]O | 413.4 |
| C-C | CC#C[C]=O + [CH]=CCO | 402.9 |
| C-H | [CH2]C#CC(=O)C=CCO + [H] | 378.1 |
| C-O | [CH2]C=CC(=O)C#CC + [OH] | 320.1 |
| C-H | CC#CC(=O)C=C[CH]O + [H] | 282.0 |

CSCC(=O)CBr:

| bond | radicals formed | enthalpy of homolysis (kJ/mol) |
| --- | --- | --- |
| C-H | [CH2]SCC(=O)CBr + [H] | 396.5 |
| C-H | CSCC(=O)[CH]Br + [H] | 383.9 |
| C-H | CS[CH]C(=O)CBr + [H] | 352.1 |
| C-C | CSC[C]=O + [CH2]Br | 344.7 |
| C-C | [CH2]SC + O=[C]CBr | 319.7 |
| C-S | [CH3] + O=C(C[S])CBr | 315.8 |
| C-S | C[S] + [CH2]C(=O)CBr | 283.5 |
| C-Br | [CH2]C(=O)CSC + [Br] | 262.4 |

CSCC=CCC(N)=O:

| bond | radicals formed | enthalpy of homolysis (kJ/mol) |
| --- | --- | --- |
| N-H | CSCC=CCC([NH])=O + [H] | 468.2 |
| C-H | CSCC=[C]CC(N)=O + [H] | 455.8 |
| C-H | CSC[C]=CCC(N)=O + [H] | 454.4 |
| C-N | CSCC=CC[C]=O + [NH2] | 412.4 |
| C-C | [CH]=CCSC + [CH2]C(N)=O | 411.0 |
| C-C | [CH2]SC + [CH]=CCC(N)=O | 397.7 |
| C-H | [CH2]SCC=CCC(N)=O + [H] | 388.5 |
| C-H | CS[CH]C=CCC(N)=O + [H] | 342.9 |
| C-H | CSCC=C[CH]C(N)=O + [H] | 341.1 |
| C-S | [CH3] + NC(=O)CC=CC[S] | 312.3 |
| C-C | [CH2]C=CCSC + N[C]=O | 303.5 |
| C-S | C[S] + [CH2]C=CCC(N)=O | 247.8 |

CS(=O)(=O)C=C=O:

| bond | radicals formed | enthalpy of homolysis (kJ/mol) |
| --- | --- | --- |
| C-H | CS(=O)(=O)[C]=C=O + [H] | 443.2 |
| C-H | [CH2]S(=O)(=O)C=C=O + [H] | 433.8 |
| C-S | C[S](=O)=O + [CH]=C=O | 309.4 |
| C-S | [CH3] + O=C=C[S](=O)=O | 304.4 |

N#Cc1ccc(O)o1:

| bond | radicals formed | enthalpy of homolysis (kJ/mol) |
| --- | --- | --- |
| C-H | N#Cc1c[c]c(O)o1 + [H] | 512.1 |
| C-H | N#Cc1[c]cc(O)o1 + [H] | 505.1 |
| C-O | N#Cc1cc[c]o1 + [OH] | 500.4 |
| O-H | N#Cc1ccc([O])o1 + [H] | 292.2 |